**Reaction thermochemistry (computed, isolated molecules, 298.15 K, from a machine-learned potential, ±3 kJ/mol)**

reaction	type	ΔH (kJ/mol)
CC#CC1C=CC=CC=C1 + [H][H] (hydrogen) = CC#CC1C=CCCC=C1	hydrogenation of the C=C bond	-65